Bond dissociation enthalpy by substituent, computed (gas phase, 298.15 K, ±0.5 kcal/mol):

substituent: molecule; product; bond dissociation enthalpy (kcal/mol)
4-methoxyphenyl: COc1ccc(-c2cccc(CN(C)C)c2)cc1; COc1ccc(-c2[c]ccc(CN(C)C)c2)cc1 + [H]; 112.5
H: CN(C)Cc1ccccc1; CN(C)Cc1cc[c]cc1 + [H]; 112.8
dimethoxyphosphoryl: COP(=O)(OC)c1cccc(CN(C)C)c1; COP(=O)(OC)c1[c]ccc(CN(C)C)c1 + [H]; 113.4
carboxy: CN(C)Cc1cccc(C(=O)O)c1; CN(C)Cc1cc[c]c(C(=O)O)c1 + [H]; 113.9
bromo: CN(C)Cc1cccc(Br)c1; CN(C)Cc1cc[c]c(Br)c1 + [H]; 114.2
nitroamino: CN(C)Cc1cccc(N[N+](=O)[O-])c1; CN(C)Cc1cc[c]c(N[N+](=O)[O-])c1 + [H]; 114.3
methylsulfonyloxy: CN(C)Cc1cccc(OS(C)(=O)=O)c1; CN(C)Cc1cc[c]c(OS(C)(=O)=O)c1 + [H]; 115.1
nitro: CN(C)Cc1cccc([N+](=O)[O-])c1; CN(C)Cc1cc[c]c([N+](=O)[O-])c1 + [H]; 115.7

formyl: O=CC(=S)Cc1ccco1; O=C[C]=S + [CH2]c1ccco1; 65.8
4-aminophenyl: Nc1ccc(C(=S)Cc2ccco2)cc1; Nc1ccc([C]=S)cc1 + [CH2]c1ccco1; 66.2
acetamido: CC(=O)NC(=S)Cc1ccco1; CC(=O)N[C]=S + [CH2]c1ccco1; 66.4
4-methylphenyl: Cc1ccc(C(=S)Cc2ccco2)cc1; Cc1ccc([C]=S)cc1 + [CH2]c1ccco1; 66.6
4-fluorophenyl: Fc1ccc(C(=S)Cc2ccco2)cc1; Fc1ccc([C]=S)cc1 + [CH2]c1ccco1; 66.7
methoxycarbonyl: COC(=O)C(=S)Cc1ccco1; COC(=O)[C]=S + [CH2]c1ccco1; 67.1
aminomethyl: NCC(=S)Cc1ccco1; NC[C]=S + [CH2]c1ccco1; 67.2
ethyl: CCC(=S)Cc1ccco1; CC[C]=S + [CH2]c1ccco1; 67.7
H: S=CCc1ccco1; [CH]=S + [CH2]c1ccco1; 68.9
methoxy: COC(=S)Cc1ccco1; CO[C]=S + [CH2]c1ccco1; 72.9

mercapto: [N-]=[N+]=NCC(=O)NCS; [N-]=[N+]=NC[C]=O + [NH]CS; 98.2
H: CNC(=O)CN=[N+]=[N-]; C[NH] + [N-]=[N+]=NC[C]=O; 98.5
methyl: CCNC(=O)CN=[N+]=[N-]; CC[NH] + [N-]=[N+]=NC[C]=O; 98.6
vinyl: C=CCNC(=O)CN=[N+]=[N-]; C=CC[NH] + [N-]=[N+]=NC[C]=O; 98.8
formyl: [N-]=[N+]=NCC(=O)NCC=O; [N-]=[N+]=NC[C]=O + [NH]CC=O; 99.0
phenyl: [N-]=[N+]=NCC(=O)NCc1ccccc1; [N-]=[N+]=NC[C]=O + [NH]Cc1ccccc1; 99.1
benzyl: [N-]=[N+]=NCC(=O)NCCc1ccccc1; [N-]=[N+]=NC[C]=O + [NH]CCc1ccccc1; 99.5
acetoxy: CC(=O)OCNC(=O)CN=[N+]=[N-]; CC(=O)OC[NH] + [N-]=[N+]=NC[C]=O; 100.0